Proton affinities of N=C=NCCCO (computed, isolated molecules, 298.15 K, machine-learned potential, ±1.8 kJ/mol)

ion formed: atom, proton affinity (kJ/mol)
[NH2+]=C=NCCCO: N, 902
N=C=[NH+]CCCO: N, 896